Conformers (calculated, isolated molecules, atoms numbered as in the SMILES, hydrogens last, machine-learned potential, ±0.1 kcal/mol)

C[C@H]1[C@H]2CCCC[C@@H]2CN[C@H]1[Si](C)(C)CC(=O)C1CCCCC1

| conformer | shape | energy above the lowest (kcal/mol) |
| --- | --- | --- |
| 1 | N10-C11-Si12-C13 -89°; C11-Si12-C15-C16 -94°; Si12-C15-C16-O17 52°; C15-C16-C18-C19 -175°; hydrogen bond N10-H···O17 2.22 Å | 0.00 |
| 2 | N10-C11-Si12-C13 168°; C11-Si12-C15-C16 -166°; Si12-C15-C16-O17 -79°; C15-C16-C18-C19 -161° | 0.03 |
| 3 | N10-C11-Si12-C13 49°; C11-Si12-C15-C16 62°; Si12-C15-C16-O17 -81°; C15-C16-C18-C19 -161° | 0.30 |
| 4 | N10-C11-Si12-C13 -59°; C11-Si12-C15-C16 -62°; Si12-C15-C16-O17 -67°; C15-C16-C18-C19 -160° | 0.64 |
| 5 | N10-C11-Si12-C13 46°; C11-Si12-C15-C16 22°; Si12-C15-C16-O17 -77°; C15-C16-C18-C19 -172° | 1.50 |

CC(=O)CCC(=O)CF

| conformer | shape | energy above the lowest (kcal/mol) |
| --- | --- | --- |
| 1 | C1-C2-C4-C5 162°; C2-C4-C5-C6 -67°; C4-C5-C6-O7 -8°; C5-C6-C8-F9 10° | 0.00 |
| 2 | C1-C2-C4-C5 -169°; C2-C4-C5-C6 66°; C4-C5-C6-O7 13°; C5-C6-C8-F9 -14° | 0.01 |
| 3 | C1-C2-C4-C5 166°; C2-C4-C5-C6 -65°; C4-C5-C6-O7 -14°; C5-C6-C8-F9 16° | 0.01 |
| 4 | C1-C2-C4-C5 176°; C2-C4-C5-C6 177°; C4-C5-C6-O7 -2°; C5-C6-C8-F9 -4° | 1.53 |

COc1ccc(COC(=N)CC2CC2)cc1

| conformer | shape | energy above the lowest (kcal/mol) |
| --- | --- | --- |
| 1 | C1-O2-C3-C4 -179°; C5-C6-C7-O8 -70°; C6-C7-O8-C9 179°; C7-O8-C9-N10 0°; O8-C9-C11-C12 173° | 0.00 |
| 2 | C1-O2-C3-C4 -1°; C5-C6-C7-O8 -129°; C6-C7-O8-C9 -177°; C7-O8-C9-N10 -2°; O8-C9-C11-C12 174° | 0.13 |
| 3 | C1-O2-C3-C4 179°; C5-C6-C7-O8 -104°; C6-C7-O8-C9 80°; C7-O8-C9-N10 9°; O8-C9-C11-C12 62° | 0.65 |
| 4 | C1-O2-C3-C4 179°; C5-C6-C7-O8 89°; C6-C7-O8-C9 -179°; C7-O8-C9-N10 -1°; O8-C9-C11-C12 -64° | 0.91 |
| 5 | C1-O2-C3-C4 -2°; C5-C6-C7-O8 -131°; C6-C7-O8-C9 -171°; C7-O8-C9-N10 -4°; O8-C9-C11-C12 -55° | 1.08 |

C=C(OCNN)c1nc(C(=O)NCCO)nn1/C=N\c1nnno1

| conformer | shape | energy above the lowest (kcal/mol) |
| --- | --- | --- |
| 1 | C1-C2-O3-C4 0°; C2-O3-C4-N5 -179°; O3-C4-N5-N6 62°; C4-N5-N6-H30 -33°; C1-C2-C7-N8 -40° | 0.00 |
| 2 | C1-C2-O3-C4 106°; C2-O3-C4-N5 177°; O3-C4-N5-N6 56°; C4-N5-N6-H30 -32°; C1-C2-C7-N8 -28° | 0.81 |
| 3 | C1-C2-O3-C4 0°; C2-O3-C4-N5 178°; O3-C4-N5-N6 -179°; C4-N5-N6-H30 -34°; C1-C2-C7-N8 17° | 1.48 |
| 4 | C1-C2-O3-C4 -146°; C2-O3-C4-N5 54°; O3-C4-N5-N6 74°; C4-N5-N6-H30 -79°; C1-C2-C7-N8 -115° | 1.70 |
| 5 | C1-C2-O3-C4 10°; C2-O3-C4-N5 -76°; O3-C4-N5-N6 -75°; C4-N5-N6-H30 83°; C1-C2-C7-N8 -132° | 3.59 |

CSN1CC[C@H](C(N)=O)CC1=O

| conformer | shape | energy above the lowest (kcal/mol) |
| --- | --- | --- |
| 1 | C1-S2-N3-C4 92°; C5-C6-C7-N8 -125°; C6-C7-N8-H21 0° | 0.00 |
| 2 | C1-S2-N3-C4 -96°; C5-C6-C7-N8 120°; C6-C7-N8-H21 4° | 0.63 |
| 3 | C1-S2-N3-C4 110°; C5-C6-C7-N8 122°; C6-C7-N8-H21 5° | 0.78 |

CC[C@H]1CCN([N+](=O)[O-])C1

| conformer | shape | energy above the lowest (kcal/mol) |
| --- | --- | --- |
| 1 | C1-C2-C3-C4 179°; C5-N6-N7-O8 17° | 0.00 |
| 2 | C1-C2-C3-C4 64°; C5-N6-N7-O8 17° | 0.10 |
| 3 | C1-C2-C3-C4 -53°; C5-N6-N7-O8 -165° | 1.45 |
| 4 | C1-C2-C3-C4 -58°; C5-N6-N7-O8 165° | 1.85 |
| 5 | C1-C2-C3-C4 -64°; C5-N6-N7-O8 25° | 2.66 |